Molecules in contact (calculated, gas phase, best geometry found, against the relaxed molecules far apart, ±0.004 eV)

pair: binding energy (eV)
- C[C@@H](N)S with CN(C)C: 0.172
- CP(C)CS with N#Cc1ccccc1: 0.266
- O=C(S)CCF with O=c1cc[nH]c(=O)[nH]1: 0.482
- CCS(N)(=O)=O with NC=O: 0.586
- COCC(=O)Cl with CCO: 0.252
- C[C@@H]([SiH3])Cl with C#C: 0.122